Conformers of CC(=O)C[C@H](Cl)C1CC1, calculated (gas phase, atoms numbered as in the SMILES, hydrogens last, ±0.004 eV)

conformer: shape | energy above the lowest (eV)
- 1: C1-C2-C4-C5 123°; C2-C4-C5-Cl6 -66°; C4-C5-C7-C8 -158° | 0.000
- 2: C1-C2-C4-C5 -155°; C2-C4-C5-Cl6 -164°; C4-C5-C7-C8 -90° | 0.007
- 3: C1-C2-C4-C5 -169°; C2-C4-C5-Cl6 -169°; C4-C5-C7-C8 79° | 0.031
- 4: C1-C2-C4-C5 123°; C2-C4-C5-Cl6 -65°; C4-C5-C7-C8 81° | 0.048
- 5: C1-C2-C4-C5 -44°; C2-C4-C5-Cl6 -59°; C4-C5-C7-C8 -159° | 0.049